**Effects of one substituent, computed (gas phase, 298.15 K, ±0.5 kcal/mol)**

Bond dissociation enthalpy:

substituent: molecule | product | bond dissociation enthalpy (kcal/mol)
- ethynyl: C#CCCCCC(C)=O | C#C[CH]CCCC(C)=O + [H] | 88.8
- acetyl: CC(=O)CCCCC(C)=O | CC(=O)[CH]CCCC(C)=O + [H] | 91.4
- methylthio: CSCCCCC(C)=O | CS[CH]CCCC(C)=O + [H] | 92.0
- dimethylphosphoryl: CC(=O)CCCCP(C)(C)=O | CC(=O)CCC[CH]P(C)(C)=O + [H] | 96.0
- chloro: CC(=O)CCCCCl | CC(=O)CCC[CH]Cl + [H] | 96.9
- sulfooxy: CC(=O)CCCCOS(=O)(=O)O | CC(=O)CCC[CH]OS(=O)(=O)O + [H] | 99.8
- nitrooxy: CC(=O)CCCCO[N+](=O)[O-] | CC(=O)CCC[CH]O[N+](=O)[O-] + [H] | 100.3
- trifluoromethyl: CC(=O)CCCCC(F)(F)F | CC(=O)CCC[CH]C(F)(F)F + [H] | 102.2

- trifluoromethyl: O=C(OCCl)OCC(F)(F)F | O=[C]OCCl + [O]CC(F)(F)F | 101.9
- mercapto: O=C(OCS)OCCl | O=[C]OCCl + [O]CS | 102.2
- cyanomethyl: N#CCCOC(=O)OCCl | N#CCC[O] + O=[C]OCCl | 102.4
- formyl: O=CCOC(=O)OCCl | [O]CC=O + O=[C]OCCl | 102.6
- carboxy: O=C(O)COC(=O)OCCl | [O]CC(=O)O + O=[C]OCCl | 102.6
- H: COC(=O)OCCl | C[O] + O=[C]OCCl | 103.4

Hydrolysis of the C(=O)-N bond with O:

substituent: molecule | product | reaction enthalpy (kcal/mol)
- chloro: CCC(Cl)NC(=O)c1ccccc1 | CCC(N)Cl + O=C(O)c1ccccc1 | 0.8
- nitro: CCC(NC(=O)c1ccccc1)[N+](=O)[O-] | CCC(N)[N+](=O)[O-] + O=C(O)c1ccccc1 | 1.5
- cyano: CCC(C#N)NC(=O)c1ccccc1 | CCC(N)C#N + O=C(O)c1ccccc1 | 3.2
- carboxy: CCC(NC(=O)c1ccccc1)C(=O)O | CCC(N)C(=O)O + O=C(O)c1ccccc1 | 6.0
- methoxycarbonyl: CCC(NC(=O)c1ccccc1)C(=O)OC | CCC(N)C(=O)OC + O=C(O)c1ccccc1 | 6.4
- formyl: CCC(C=O)NC(=O)c1ccccc1 | CCC(N)C=O + O=C(O)c1ccccc1 | 6.5
- aminomethyl: CCC(CN)NC(=O)c1ccccc1 | CCC(N)CN + O=C(O)c1ccccc1 | 6.6
- tert-butyl: CCC(NC(=O)c1ccccc1)C(C)(C)C | CCC(N)C(C)(C)C + O=C(O)c1ccccc1 | 6.8